## Calculated geometry (isolated molecules, Å, at the energy minimum)

21
C6H10N2O2S
H 3.290 0.686 0.280
H -0.756 -2.323 -0.767
H 0.008 0.453 -1.835
N -1.442 1.494 0.019
N -0.908 -0.211 1.326
H -0.136 -1.976 -2.387
H 1.677 1.300 0.752
C -0.709 -1.574 -1.555
O 2.331 -1.123 -1.706
H -0.398 -1.027 1.624
H -2.572 2.554 1.501
H -1.876 0.442 3.127
S 1.616 -0.668 -0.551
C 2.276 0.891 -0.057
C -1.655 0.645 2.096
C -1.983 1.685 1.271
C -0.068 -0.286 -1.039
C -0.804 0.347 0.091
O 1.542 -1.515 0.614
H 2.287 1.556 -0.916
H -1.719 -1.350 -1.888

Structure: C[C@@H](c1ncc[nH]1)S(C)(=O)=O

23
C7H13NO2
H 1.327 -1.439 0.214
H -1.271 -0.382 1.420
C 0.768 -0.809 0.929
H -3.910 -1.678 -1.206
H 1.308 2.135 -0.521
H -0.556 -0.991 -1.472
O -2.961 -1.722 -1.032
H 0.997 -1.174 1.931
H -0.698 1.454 -1.832
C 2.606 0.689 1.171
N 1.200 0.577 0.840
H 2.910 1.734 1.135
H 2.777 0.315 2.180
C 0.947 1.107 -0.491
C -2.527 -0.441 -1.001
H -1.085 1.698 -0.136
C -0.721 -0.938 0.657
H -1.021 -1.983 0.715
H 1.517 0.538 -1.249
C -1.050 -0.363 -0.723
C -0.533 1.063 -0.829
H 3.244 0.119 0.478
O -3.267 0.491 -1.175

Structure: CN1CCC(C(=O)O)CC1

18
C8H7N3
H -0.407 -2.362 0.872
H -2.023 -1.021 -0.131
H -3.638 0.838 -0.153
C 2.484 -2.076 -0.068
N -2.233 2.334 -0.075
C -1.666 -0.002 -0.072
N 1.513 -2.837 0.428
H 3.461 -2.499 -0.224
N 0.447 -2.023 0.471
C -0.303 0.285 -0.004
H 1.105 1.916 0.089
C 0.065 1.630 0.022
H -0.656 3.650 -0.001
C -0.924 2.602 -0.019
C 2.043 -0.767 -0.327
C 0.709 -0.765 0.037
C -2.577 1.045 -0.100
H 2.601 0.051 -0.745

Structure: c1cc(-c2ccn[nH]2)ccn1

18
C4H8N2O4
C -0.888 1.877 0.687
H -1.735 1.961 1.355
C -0.675 0.399 0.369
O 0.091 3.017 2.455
C 0.291 -1.980 -1.445
H 0.313 -1.216 -2.230
N 0.567 -0.008 0.090
O -1.668 -0.315 0.355
H 1.992 -1.437 -0.246
C 0.907 -1.403 -0.175
H 1.291 0.692 0.076
H -1.499 -1.848 -0.743
O 1.316 2.616 0.711
H 0.909 -2.814 -1.777
H -1.069 2.416 -0.241
H 0.599 -2.017 0.673
O -1.003 -2.498 -1.258
N 0.265 2.557 1.344

Structure: O=C(C[N+](=O)[O-])NCCO